# Bond strengths, calculated (isolated molecules, 298.15 K, from a machine-learned potential, ±2 kJ/mol)

## C#CCNC(=O)C(CC)C1CC1

| bond | radicals formed | bond dissociation enthalpy (kJ/mol) |
| --- | --- | --- |
| C-H | [C]#CCNC(=O)C(CC)C1CC1 + [H] | 559.2 |
| C-C | [C]#C + [CH2]NC(=O)C(CC)C1CC1 | 488.4 |
| C-H | C#CCNC(=O)C(CC)C1[CH]C1 + [H] | 454.0 |
| N-H | C#CC[N]C(=O)C(CC)C1CC1 + [H] | 452.7 |
| C-H | C#CCNC(=O)C(CC)[C]1CC1 + [H] | 443.5 |
| C-H | C#CCNC(=O)C(C[CH2])C1CC1 + [H] | 424.2 |
| C-H | C#CCNC(=O)C([CH]C)C1CC1 + [H] | 416.7 |
| C-N | C#CC[NH] + CCC([C]=O)C1CC1 | 405.7 |
| C-C | C#CCNC(=O)[CH]CC + [CH]1CC1 | 388.9 |
| C-H | C#CCNC(=O)[C](CC)C1CC1 + [H] | 379.4 |
| C-C | C#CCNC(=O)C([CH2])C1CC1 + [CH3] | 376.3 |
| C-C | C#CCN[C]=O + CC[CH]C1CC1 | 359.6 |
| C-N | C#C[CH2] + CCC(C([NH])=O)C1CC1 | 349.0 |
| C-H | C#C[CH]NC(=O)C(CC)C1CC1 + [H] | 343.4 |
| C-C | C#CCNC(=O)[CH]C1CC1 + [CH2]C | 343.3 |

## C#CCNC(=O)C(CCc1ccccc1)C(N)=O

| bond | radicals formed | bond dissociation enthalpy (kJ/mol) |
| --- | --- | --- |
| C-H | [C]#CCNC(=O)C(CCc1ccccc1)C(N)=O + [H] | 557.2 |
| C-C | [C]#C + [CH2]NC(=O)C(CCc1ccccc1)C(N)=O | 481.7 |
| N-H | C#CCNC(=O)C(CCc1ccccc1)C([NH])=O + [H] | 481.6 |
| C-H | C#CCNC(=O)C(CCc1cc[c]cc1)C(N)=O + [H] | 471.8 |
| C-H | C#CCNC(=O)C(CCc1[c]cccc1)C(N)=O + [H] | 468.6 |
| C-H | C#CCNC(=O)C(CCc1c[c]ccc1)C(N)=O + [H] | 467.3 |
| N-H | C#CC[N]C(=O)C(CCc1ccccc1)C(N)=O + [H] | 461.3 |
| C-C | C#CCNC(=O)C(C[CH2])C(N)=O + [c]1ccccc1 | 437.6 |
| C-N | C#CCNC(=O)C([C]=O)CCc1ccccc1 + [NH2] | 422.3 |
| C-N | C#CC[NH] + NC(=O)C([C]=O)CCc1ccccc1 | 417.2 |
| C-H | C#CCNC(=O)C([CH]Cc1ccccc1)C(N)=O + [H] | 412.8 |
| C-H | C#CCNC(=O)[C](CCc1ccccc1)C(N)=O + [H] | 380.1 |
| C-H | C#CCNC(=O)C(C[CH]c1ccccc1)C(N)=O + [H] | 369.3 |
| C-N | C#C[CH2] + [NH]C(=O)C(CCc1ccccc1)C(N)=O | 356.7 |
| C-C | C#CCN[C]=O + NC(=O)[CH]CCc1ccccc1 | 353.7 |
| C-C | C#CCNC(=O)[CH]C(N)=O + [CH2]Cc1ccccc1 | 349.9 |
| C-C | C#CCNC(=O)[CH]CCc1ccccc1 + N[C]=O | 348.8 |
| C-H | C#C[CH]NC(=O)C(CCc1ccccc1)C(N)=O + [H] | 341.2 |
| C-C | C#CCNC(=O)C([CH2])C(N)=O + [CH2]c1ccccc1 | 332.5 |

## C#CCNC(=O)C(CN)CC(C)(C)C

| bond | radicals formed | bond dissociation enthalpy (kJ/mol) |
| --- | --- | --- |
| C-H | [C]#CCNC(=O)C(CN)CC(C)(C)C + [H] | 559.4 |
| C-C | [C]#C + [CH2]NC(=O)C(CN)CC(C)(C)C | 484.9 |
| N-H | C#CC[N]C(=O)C(CN)CC(C)(C)C + [H] | 462.1 |
| C-H | C#CCNC(=O)C(CN)CC([CH2])(C)C + [H] | 429.4 |
| N-H | C#CCNC(=O)C(C[NH])CC(C)(C)C + [H] | 419.0 |
| C-H | C#CCNC(=O)C([CH]C(C)(C)C)CN + [H] | 418.4 |
| C-N | C#CC[NH] + CC(C)(C)CC([C]=O)CN | 412.3 |
| C-H | C#CCNC(=O)C([CH]N)CC(C)(C)C + [H] | 389.8 |
| C-H | C#CCNC(=O)[C](CN)CC(C)(C)C + [H] | 379.4 |
| C-C | C#CCN[C]=O + CC(C)(C)C[CH]CN | 371.5 |
| C-N | C#CCNC(=O)C([CH2])CC(C)(C)C + [NH2] | 369.2 |
| C-C | C#CCNC(=O)C(CN)C[C](C)C + [CH3] | 361.9 |
| C-C | C#CCNC(=O)C([CH2])CN + C[C](C)C | 358.6 |
| C-C | C#CCNC(=O)[CH]CN + [CH2]C(C)(C)C | 353.6 |
| C-N | C#C[CH2] + CC(C)(C)CC(CN)C([NH])=O | 349.0 |
| C-H | C#C[CH]NC(=O)C(CN)CC(C)(C)C + [H] | 341.5 |
| C-C | C#CCNC(=O)[CH]CC(C)(C)C + [CH2]N | 321.6 |